Computed heats of reaction (gas phase, 298.15 K, ±0.6 kcal/mol):

| reaction | type | heat of reaction (kcal/mol) |
| --- | --- | --- |
| COCNS(=O)(=O)CF + ClCl -> COCNS(=O)(=O)C(F)Cl + Cl | chlorination of a saturated carbon | -25.6 |
| COCNS(=O)(=O)CF + ClCl -> O=S(=O)(CF)NCOCCl + Cl | chlorination of a saturated carbon | -30.4 |
| CC(C)C1C=CCCC1 + O -> CC(C)C1CCCCC1O | addition of water to the C=C bond | -10.1 |
| CC(C)C1C=CCCC1 + C -> CC + CCC1C=CCCC1 | exchange of groups with methane | 3.5 |
| CC(C)C1C=CCCC1 + [H][H] -> CC(C)C1CCCCC1 | hydrogenation of the C=C bond | -27.8 |
| CC(C)C1C=CCCC1 + BrBr -> CC(C)C1CCCC(Br)C1Br | addition of bromine to the C=C bond | -30.0 |
| CC(C)C1C=CCCC1 + C -> CC1C=CCCC1 + CCC | exchange of groups with methane | 3.2 |
| CC(C)C1C=CCCC1 + Cl -> CC(C)C1CCCCC1Cl | addition of hydrogen chloride to the C=C bond | -16.3 |
| CC(C)C1C=CCCC1 + Br -> CC(C)C1CCCC(Br)C1 | addition of hydrogen bromide to the C=C bond | -18.3 |
| CC(C)C1C=CCCC1 + ClCl -> CC(CCl)C1C=CCCC1 + Cl | chlorination of a saturated carbon | -28.9 |
| CCC(C(=O)O)C(=O)O + ClCl -> CCC(Cl)(C(=O)O)C(=O)O + Cl | chlorination of a saturated carbon | -23.3 |
| CCC(C(=O)O)C(=O)O + CO -> CCC(C(=O)O)C(=O)OC + O | esterification with methanol | -5.2 |
| CCC(C(=O)O)C(=O)O + ClCl -> CC(Cl)C(C(=O)O)C(=O)O + Cl | chlorination of a saturated carbon | -28.3 |
| CCC(C(=O)O)C(=O)O + CN -> CCC(C(=O)O)C(=O)NC + O | condensation of the acid with methylamine | -9.3 |
| CCC(C(=O)O)C(=O)O + C -> CCC + O=C(O)CC(=O)O | exchange of groups with methane | 4.0 |
| CCC(C(=O)O)C(=O)O -> CCCC(=O)O + O=C=O | loss of carbon dioxide | -9.4 |
| FC1CCC(Br)CC1 + ClCl -> FC1CCC(Br)CC1Cl + Cl | chlorination of a saturated carbon | -29.0 |
| FC1CCC(Br)CC1 + ClCl -> FC1CCC(Br)C(Cl)C1 + Cl | chlorination of a saturated carbon | -29.2 |
| FC1CCC(Br)CC1 + N -> NC1CCC(F)CC1 + Br | exchange of bromine for amino | 5.8 |
| FC1CCC(Br)CC1 -> FC1CC=CCC1 + Br | loss of hydrogen bromide | 18.6 |
| FC1CCC(Br)CC1 + Cl -> FC1CCC(Cl)CC1 + Br | exchange of bromine for chlorine | 1.9 |